Relaxed molecules, computed positions (Å). Atoms in no particular order

atom x y z
H1 -2.929 2.620 -0.842
H2 -0.316 1.261 -0.786
C3 -1.919 0.711 0.409
F4 -1.242 3.678 -0.649
C5 -1.882 2.571 -1.115
H6 1.963 -1.746 -2.064
H7 3.003 -1.628 2.086
C8 0.424 -1.080 -0.736
H9 0.750 -0.765 2.622
H10 -1.628 -0.702 1.769
C11 2.636 -1.733 -0.028
C12 0.084 -0.791 0.585
H13 -0.316 -0.968 -1.516
O14 -3.022 1.003 0.824
C15 2.286 -1.473 1.293
C16 1.020 -0.991 1.599
N17 -1.298 1.399 -0.613
F18 -1.736 2.612 -2.462
N19 -1.213 -0.346 0.925
H20 3.625 -2.096 -0.265
C21 1.705 -1.531 -1.038

Bonds of each atom but hydrogen, with their lengths:
C3: O14 1.214, N17 1.380, N19 1.372
F4: C5 1.361
C5: H1 1.083, F4 1.361, N17 1.402, F18 1.356
C8: C12 1.394, H13 1.081, C21 1.391
C11: C15 1.391, H20 1.080, C21 1.388
C12: C8 1.394, C16 1.394, N19 1.413
O14: C3 1.214
C15: H7 1.080, C11 1.391, C16 1.389
C16: H9 1.082, C12 1.394, C15 1.389
N17: H2 1.007, C3 1.380, C5 1.402
F18: C5 1.356
N19: C3 1.372, H10 1.006, C12 1.413
C21: H6 1.080, C8 1.391, C11 1.388

Double bond: C3=O14
Aromatic bonds: C8:C12, C8:C21, C11:C15, C11:C21, C12:C16, C15:C16

SMILES: O=C(Nc1ccccc1)NC(F)F

Atoms in the order of the SMILES: O14, C3, N19, C12, C8, C21, C11, C15, C16, N17, C5, F18, F4

---

atom x y z
C1 -0.413 -0.969 -0.423
C2 2.164 1.325 0.664
H3 -2.123 0.283 0.999
H4 1.467 2.145 0.783
H5 1.121 -1.942 -3.084
H6 -1.463 2.473 -1.070
H7 0.376 -2.272 1.027
C8 -0.188 -1.341 1.017
H9 3.105 1.537 0.177
C10 -2.092 0.620 -0.038
H11 -0.026 0.644 1.889
N12 -1.229 -0.133 -0.923
H13 2.589 -0.700 0.969
C14 -1.637 2.061 -0.063
O15 0.430 -1.647 -1.222
C16 0.585 -0.252 1.781
O17 -1.446 2.723 0.928
H18 -0.613 -1.513 -3.010
H19 0.610 -0.261 -2.753
H20 0.782 -0.632 2.787
C21 0.376 -1.314 -2.607
H22 -1.143 -1.527 1.508
H23 -3.108 0.590 -0.442
C24 1.874 0.105 1.110

Bonds of each atom but hydrogen, with their lengths:
C1: C8 1.504, N12 1.271, O15 1.345
C2: H4 1.083, H9 1.081, C24 1.331
C8: C1 1.504, H7 1.089, C16 1.539, H22 1.090
C10: H3 1.091, N12 1.447, C14 1.511, H23 1.094
N12: C1 1.271, C10 1.447
C14: H6 1.102, C10 1.511, O17 1.207
O15: C1 1.345, C21 1.425
C16: C8 1.539, H11 1.090, H20 1.093, C24 1.496
O17: C14 1.207
C21: H5 1.085, O15 1.425, H18 1.086, H19 1.089
C24: C2 1.331, H13 1.086, C16 1.496

Double bonds: C1=N12, C2=C24, C14=O17

C1=N12 E: O15 and C10 on opposite sides

SMILES: C=CCC/C(=N\CC=O)OC

Atoms in the order of the SMILES: C2, C24, C16, C8, C1, N12, C10, C14, O17, O15, C21